## Effects of one substituent, computed (gas phase, 298.15 K, ±0.6 kcal/mol)

### Bond dissociation enthalpy

substituent  molecule             product                    bond dissociation enthalpy (kcal/mol)
benzyl       CC(C)C(F)CCc1ccccc1  CC(C)[CH]CCc1ccccc1 + [F]  115.9
phenyl       CC(C)C(F)Cc1ccccc1   CC(C)[CH]Cc1ccccc1 + [F]   115.5
aminomethyl  CC(C)C(F)CCN         CC(C)[CH]CCN + [F]         115.5
bromo        CC(C)C(F)CBr         CC(C)[CH]CBr + [F]         110.3
allyl        C=CCCC(F)C(C)C       C=CCC[CH]C(C)C + [F]       115.2
H            CC(C)C(C)F           C[CH]C(C)C + [F]           115.3

### Loss of hydrogen from the alcohol

substituent     molecule               product                          reaction enthalpy (kcal/mol)
methylsulfonyl  C=CCCC(CO)S(C)(=O)=O   C=CCCC(C=O)S(C)(=O)=O + [H][H]   19.5
ethyl           C=CCCC(CC)CO           C=CCCC(C=O)CC + [H][H]           15.5
4-aminophenyl   C=CCCC(CO)c1ccc(N)cc1  C=CCCC(C=O)c1ccc(N)cc1 + [H][H]  16.8
H               C=CCCCCO               C=CCCCC=O + [H][H]               15.9
methyl          C=CCCC(C)CO            C=CCCC(C)C=O + [H][H]            16.4
vinyl           C=CCCC(C=C)CO          C=CCCC(C=C)C=O + [H][H]          18.2